Conformers, calculated (isolated molecules, atoms numbered as in the SMILES, hydrogens last, machine-learned potential, ±0.1 kcal/mol)

**C=CCN(C)/C=C\SC**

{"conformer": "1", "shape": "C1-C2-C3-N4 3°; C2-C3-N4-C5 83°; C3-N4-C6-C7 -9°; C6-C7-S8-C9 118°", "delta_e_kcal_per_mol": 0.00}
{"conformer": "2", "shape": "C1-C2-C3-N4 115°; C2-C3-N4-C5 -75°; C3-N4-C6-C7 23°; C6-C7-S8-C9 75°", "delta_e_kcal_per_mol": 0.42}
{"conformer": "3", "shape": "C1-C2-C3-N4 9°; C2-C3-N4-C5 78°; C3-N4-C6-C7 160°; C6-C7-S8-C9 107°", "delta_e_kcal_per_mol": 0.58}
{"conformer": "4", "shape": "C1-C2-C3-N4 -118°; C2-C3-N4-C5 68°; C3-N4-C6-C7 157°; C6-C7-S8-C9 -127°", "delta_e_kcal_per_mol": 0.65}
{"conformer": "5", "shape": "C1-C2-C3-N4 -118°; C2-C3-N4-C5 67°; C3-N4-C6-C7 157°; C6-C7-S8-C9 102°", "delta_e_kcal_per_mol": 0.73}

**CO[C@@H]1CC[C@@H]1Oc1ccccc1**

{"conformer": "1", "shape": "C1-O2-C3-C4 -178°; C5-C6-O7-C8 170°; C6-O7-C8-C9 9°", "delta_e_kcal_per_mol": 0.00}
{"conformer": "2", "shape": "C1-O2-C3-C4 -176°; C5-C6-O7-C8 72°; C6-O7-C8-C9 -176°", "delta_e_kcal_per_mol": 0.46}
{"conformer": "3", "shape": "C1-O2-C3-C4 -84°; C5-C6-O7-C8 -174°; C6-O7-C8-C9 175°", "delta_e_kcal_per_mol": 0.93}
{"conformer": "4", "shape": "C1-O2-C3-C4 -68°; C5-C6-O7-C8 175°; C6-O7-C8-C9 11°", "delta_e_kcal_per_mol": 1.01}

**CO[C@@H]1CC[C@H]1Oc1ccccc1**

{"conformer": "1", "shape": "C1-O2-C3-C4 -74°; C5-C6-O7-C8 -172°; C6-O7-C8-C9 168°", "delta_e_kcal_per_mol": 0.00}
{"conformer": "2", "shape": "C1-O2-C3-C4 -72°; C5-C6-O7-C8 -168°; C6-O7-C8-C9 164°", "delta_e_kcal_per_mol": 0.03}
{"conformer": "3", "shape": "C1-O2-C3-C4 -147°; C5-C6-O7-C8 -172°; C6-O7-C8-C9 -5°", "delta_e_kcal_per_mol": 0.73}
{"conformer": "4", "shape": "C1-O2-C3-C4 -75°; C5-C6-O7-C8 -76°; C6-O7-C8-C9 -180°", "delta_e_kcal_per_mol": 0.82}